# Enthalpies of isomers (calculated, gas phase, 298.15 K)

## C7H11NO4 (±0.9 kJ/mol)

| isomer | enthalpy above the lowest of these (kJ/mol) |
| --- | --- |
| CO[C@@H]1C[C@H]([N+](=O)[O-])CCC1=O | 2.5 |
| CO[C@@H]1C[C@@H]([N+](=O)[O-])CCC1=O | 0.0 |

## C5H7ClF3N (±1.9 kJ/mol)

| isomer | enthalpy above the lowest of these (kJ/mol) |
| --- | --- |
| FC(F)(F)[C@@H]1CCN(Cl)C1 | 91.7 |
| CN1[C@@H](Cl)C[C@@H]1C(F)(F)F | 72.9 |
| C/N=C(\CCCl)C(F)(F)F | 61.1 |
| FC(F)(F)N1CC[C@@H](Cl)C1 | 0.0 |

## C17H33ClN2OS2Si (±1.4 kJ/mol)

| isomer | enthalpy above the lowest of these (kJ/mol) |
| --- | --- |
| C[Si](C)(C)[C@@H]1C[C@@H](CN)[C@H](/C=N/O)[C@@H]1SC[C@@H]1C[C@@H](S)CC[C@H]1Cl | 5.7 |
| C[Si](C)(C)[C@@H]1C[C@@H](CN)[C@@H](/C=N/O)[C@H]1SC[C@H]1C[C@H](S)CC[C@H]1Cl | 5.6 |
| C[Si](C)(C)[C@@H]1C[C@H](CN)[C@@H](/C=N/O)[C@@H]1SC[C@@H]1C[C@@H](S)CC[C@@H]1Cl | 2.3 |
| C[Si](C)(C)[C@@H]1C[C@@H](CN)[C@H](/C=N/O)[C@H]1SC[C@@H]1C[C@H](S)CC[C@@H]1Cl | 0.0 |

## C11H13NO2 (±1 kJ/mol)

| isomer | enthalpy above the lowest of these (kJ/mol) |
| --- | --- |
| OCC/N=C\C=C/Oc1ccccc1 | 11.4 |
| OCC/N=C\C=C\Oc1ccccc1 | 8.3 |
| OCC/N=C/C=C\Oc1ccccc1 | 0.8 |
| OCC/N=C/C=C/Oc1ccccc1 | 0.0 |

## C6H8N4O5S (±1.1 kJ/mol)

| isomer | enthalpy above the lowest of these (kJ/mol) |
| --- | --- |
| C=C(/C(=N/O)S(N)(=O)=O)c1onnc1CO | 3.4 |
| C=C(/C(=N\O)S(N)(=O)=O)c1onnc1CO | 0.0 |

## C5H6ClN3 (±1.7 kJ/mol)

| isomer | enthalpy above the lowest of these (kJ/mol) |
| --- | --- |
| CNc1ccnnc1Cl | 91.4 |
| NCc1ncc(Cl)cn1 | 10.9 |
| NCc1ccnc(Cl)n1 | 0.0 |

## C6H6N2O (±1.7 kJ/mol)

| isomer | enthalpy above the lowest of these (kJ/mol) |
| --- | --- |
| C#CCC/C(C#N)=N/O | 396.5 |
| Nc1ccnc(C=O)c1 | 46.1 |
| Nc1ncccc1C=O | 15.6 |
| NC(=O)c1ccncc1 | 0.0 |

## C8H12O4S (±1 kJ/mol)

| isomer | enthalpy above the lowest of these (kJ/mol) |
| --- | --- |
| C=C[C@@H](OC(=O)C[C@H]1CO1)[S@@](C)=O | 5.1 |
| C=C[C@@H](OC(=O)C[C@@H]1CO1)[S@@](C)=O | 4.9 |
| C=C[C@@H](OC(=O)C[C@@H]1CO1)[S@](C)=O | 4.7 |
| C=C[C@@H](OC(=O)C[C@H]1CO1)[S@](C)=O | 0.0 |